# Vibrations, computed (isolated molecules, harmonic)

## CC(=O)c1ccccc1C(N)=O, C9H9NO2

Harmonic vibrations (cm^-1): 36, 53, 98, 124, 164, 235, 260, 315, 364, 392, 412, 488, 500, 555, 598, 607, 623, 658, 711, 738, 774, 790, 808, 899, 980, 982, 1012, 1038, 1064, 1087, 1134, 1143, 1171, 1184, 1273, 1292, 1326, 1394, 1398, 1474, 1476, 1487, 1522, 1612, 1637, 1646, 1736, 1746, 3052, 3128, 3167, 3189, 3199, 3210, 3218, 3531, 3695
Zero-point energy: 433 kJ/mol
Entropy at 298.15 K (vibrations below 60 cm^-1 counted as 60): 432.7 J/(mol K)
Rotational constants (GHz): 1.065, 1.053, 0.577

## CC(=O)c1ccccc1C1CC1, C11H12O

Harmonic vibrations (cm^-1): 38, 79, 106, 150, 166, 179, 244, 310, 354, 385, 426, 493, 532, 568, 601, 612, 698, 757, 769, 775, 808, 835, 894, 920, 944, 969, 974, 1006, 1041, 1052, 1059, 1076, 1082, 1102, 1128, 1146, 1180, 1202, 1204, 1247, 1280, 1307, 1323, 1391, 1404, 1473, 1478, 1481, 1490, 1511, 1528, 1616, 1648, 1743, 3049, 3121, 3142, 3148, 3164, 3183, 3186, 3193, 3201, 3211, 3230, 3243
Zero-point energy: 525 kJ/mol
Entropy at 298.15 K (vibrations below 60 cm^-1 counted as 60): 429.9 J/(mol K)
Rotational constants (GHz): 1.100, 1.035, 0.572